# Conformers, calculated (isolated molecules, atoms numbered as in the SMILES, hydrogens last, ±0.4 kJ/mol)

## C=C[C@@H]1CCCC[C@H]1C#COC

conformer: shape, energy above the lowest (kJ/mol)
1: C1-C2-C3-C4 -117°; C2 on C3 equatorial; C9 on C8 equatorial, 0.0
2: C1-C2-C3-C4 2°; C2 on C3 equatorial; C9 on C8 equatorial, 0.1
3: C1-C2-C3-C4 115°; C2 on C3 equatorial; C9 on C8 equatorial, 3.4
4: C1-C2-C3-C4 -124°, 24.1
5: C1-C2-C3-C4 -124°, 24.6

## C=C[C@@H]1CCCC[C@@H]1CC[C@@]1(OCCCC)CCN[C@@H]1OC

1: C1-C2-C3-C4 -127°; C7-C8-C9-C10 100°; C8-C9-C10-C11 -70°; C9-C10-C11-O12 -37°; C10-C11-O12-C13 -67°; C2 on C3 equatorial; C9 on C8 axial, 0.0
2: C1-C2-C3-C4 147°; C7-C8-C9-C10 79°; C8-C9-C10-C11 -178°; C9-C10-C11-O12 -57°; C10-C11-O12-C13 -41°; C2 on C3 equatorial; C9 on C8 axial, 3.9
3: C1-C2-C3-C4 -124°; C7-C8-C9-C10 52°; C8-C9-C10-C11 74°; C9-C10-C11-O12 54°; C10-C11-O12-C13 -91°; C2 on C3 equatorial; C9 on C8 axial, 5.3
4: C1-C2-C3-C4 3°; C7-C8-C9-C10 -68°; C8-C9-C10-C11 167°; C9-C10-C11-O12 -70°; C10-C11-O12-C13 155°, 11.7
5: C1-C2-C3-C4 -128°; C7-C8-C9-C10 58°; C8-C9-C10-C11 -178°; C9-C10-C11-O12 50°; C10-C11-O12-C13 64°, 11.8

## C=C[C@@H]1CCCC[C@@H]1CC[C@]1(OCCCC)CCN[C@@H]1OC

1: C1-C2-C3-C4 -123°; C7-C8-C9-C10 139°; C8-C9-C10-C11 173°; C9-C10-C11-O12 63°; C10-C11-O12-C13 -98°; C2 on C3 equatorial; C9 on C8 axial, 0.0
2: C1-C2-C3-C4 0°; C7-C8-C9-C10 59°; C8-C9-C10-C11 170°; C9-C10-C11-O12 161°; C10-C11-O12-C13 -60°; C2 on C3 equatorial; C9 on C8 axial, 0.6
3: C1-C2-C3-C4 -126°; C7-C8-C9-C10 58°; C8-C9-C10-C11 173°; C9-C10-C11-O12 57°; C10-C11-O12-C13 42°; C2 on C3 equatorial; C9 on C8 axial, 1.2
4: C1-C2-C3-C4 6°; C7-C8-C9-C10 147°; C8-C9-C10-C11 174°; C9-C10-C11-O12 166°; C10-C11-O12-C13 -60°; C2 on C3 equatorial; C9 on C8 axial, 2.4
5: C1-C2-C3-C4 -129°; C7-C8-C9-C10 57°; C8-C9-C10-C11 165°; C9-C10-C11-O12 -59°; C10-C11-O12-C13 -38°; C2 on C3 equatorial; C9 on C8 axial, 7.8

## C=C[C@@H]1CCCC[C@@H]1CC[C@]1(OCCCC)CCN[C@H]1OC

1: C1-C2-C3-C4 -115°; C7-C8-C9-C10 68°; C8-C9-C10-C11 175°; C9-C10-C11-O12 54°; C10-C11-O12-C13 -179°; C2 on C3 axial; C9 on C8 equatorial, 0.0
2: C1-C2-C3-C4 -117°; C7-C8-C9-C10 65°; C8-C9-C10-C11 165°; C9-C10-C11-O12 84°; C10-C11-O12-C13 -57°; C2 on C3 axial; C9 on C8 equatorial, 0.0
3: C1-C2-C3-C4 113°; C7-C8-C9-C10 179°; C8-C9-C10-C11 -166°; C9-C10-C11-O12 69°; C10-C11-O12-C13 -154°; C2 on C3 axial; C9 on C8 equatorial, 0.8
4: C1-C2-C3-C4 -109°; C7-C8-C9-C10 170°; C8-C9-C10-C11 -172°; C9-C10-C11-O12 -49°; C10-C11-O12-C13 -64°, 12.0
5: C1-C2-C3-C4 -6°; C7-C8-C9-C10 66°; C8-C9-C10-C11 71°; C9-C10-C11-O12 173°; C10-C11-O12-C13 -71°; C2 on C3 axial; C9 on C8 equatorial, 18.2

## C=C[C@@H]1CCCC[C@H]1CC[C@@]1(OCCCC)CCN[C@@H]1OC

1: C1-C2-C3-C4 -119°; C7-C8-C9-C10 -142°; C8-C9-C10-C11 -177°; C9-C10-C11-O12 -59°; C10-C11-O12-C13 -48°; C2 on C3 equatorial; C9 on C8 equatorial, 0.0
2: C1-C2-C3-C4 98°; C7-C8-C9-C10 71°; C8-C9-C10-C11 -175°; C9-C10-C11-O12 -61°; C10-C11-O12-C13 -46°; C2 on C3 equatorial; C9 on C8 equatorial, 4.5
3: C1-C2-C3-C4 -114°; C7-C8-C9-C10 -65°; C8-C9-C10-C11 -173°; C9-C10-C11-O12 -58°; C10-C11-O12-C13 -176°; C2 on C3 equatorial; C9 on C8 equatorial, 10.7
4: C1-C2-C3-C4 -2°; C7-C8-C9-C10 53°; C8-C9-C10-C11 168°; C9-C10-C11-O12 -54°; C10-C11-O12-C13 -63°, 21.0
5: C1-C2-C3-C4 -111°; C7-C8-C9-C10 79°; C8-C9-C10-C11 -73°; C9-C10-C11-O12 -35°; C10-C11-O12-C13 -171°; C2 on C3 equatorial; C9 on C8 equatorial, 24.3

## C=C[C@@H]1CCCC[C@@H]1CCc1nncc2c1CCCC2

1: C1-C2-C3-C4 -121°; C7-C8-C9-C10 75°; C8-C9-C10-C11 66°; C9-C10-C11-N12 71°; C2 on C3 axial; C9 on C8 equatorial, 0.0
2: C1-C2-C3-C4 -127°; C7-C8-C9-C10 60°; C8-C9-C10-C11 173°; C9-C10-C11-N12 10°; C2 on C3 equatorial; C9 on C8 axial, 5.2
3: C1-C2-C3-C4 -126°; C7-C8-C9-C10 140°; C8-C9-C10-C11 -179°; C9-C10-C11-N12 92°; C2 on C3 equatorial; C9 on C8 axial, 5.2
4: C1-C2-C3-C4 143°; C7-C8-C9-C10 75°; C8-C9-C10-C11 67°; C9-C10-C11-N12 73°; C2 on C3 equatorial; C9 on C8 axial, 5.9
5: C1-C2-C3-C4 -123°; C7-C8-C9-C10 47°; C8-C9-C10-C11 57°; C9-C10-C11-N12 34°; C2 on C3 equatorial; C9 on C8 axial, 5.9